Isomers, computed (isolated molecules, 298.15 K)

C14H21ClSi (±0.011 eV)

isomer: ΔH relative to the lowest isomer listed (eV)
- C[Si](C)(C)[C@H]1CC[C@@H](c2ccc(Cl)cc2)C1: 0.000
- C[Si](C)(C)[C@H]1CC[C@H](c2ccc(Cl)cc2)C1: 0.013

C12H21F3O2Si (±0.012 eV)

- C[Si@](CO)(CC(F)(F)F)[C@@H]1CCCCC[C@H]2O[C@H]21: 0.000
- C[Si@](CO)(CC(F)(F)F)[C@H]1CCCCC[C@@H]2O[C@@H]12: 0.397
- C[Si@](CO)(CC(F)(F)F)[C@H]1CCCCC[C@H]2O[C@H]21: 0.256
- C[Si@](CO)(CC(F)(F)F)[C@H]1CCCCC[C@H]2O[C@@H]21: 0.247

C10H7N3O2 (±0.03 eV)

- O=[N+]([O-])c1cnc(-c2ccccc2)cn1: 3.162
- O=C(Oc1ncncn1)c1ccccc1: 0.000